## Interaction energies, computed (isolated molecules, molecules kept rigid in the shapes that they have in contact, zero with the same shapes far apart, ±0.1 kcal/mol)

### phenol (Oc1ccccc1) and cyclopentadiene (C1=CCC=C1), H···C

distance (Å): interaction energy (kcal/mol)
- 1.94: -2.7
- 2.14: -5.3
- 2.34: -5.9
- 2.54: -5.6
- 2.74: -4.9
- 3.04: -3.8
- 3.34: -2.8
- 3.84: -1.7
- 4.34: -1.1
- 5.34: -0.4
- 6.34: -0.2
- 8.34: -0.1

### CN(C)[P@@H]CCl and acetaldehyde (CC=O), N···C

- 2.75: -2.8
- 2.95: -4.9
- 3.15: -5.3
- 3.35: -5.1
- 3.55: -4.5
- 3.85: -3.6
- 4.15: -2.7
- 4.65: -1.8
- 5.15: -1.1
- 6.15: -0.5
- 7.15: -0.3
- 9.15: -0.1

### ethylene (C=C) and c1cnc[nH]1, C···H

- 2.13: -1.6
- 2.33: -2.9
- 2.53: -3.2
- 2.73: -3.0
- 2.93: -2.7
- 3.23: -2.1
- 3.53: -1.6
- 4.03: -1.0
- 4.53: -0.6
- 5.53: -0.3
- 6.53: -0.1
- 8.53: -0.1

### C[C@@H](F)Cl and fluorobenzene (Fc1ccccc1), Cl···C

- 3.25: -1.7
- 3.45: -3.2
- 3.65: -3.5
- 3.85: -3.4
- 4.05: -3.0
- 4.35: -2.3
- 4.65: -1.7
- 5.15: -1.1
- 5.65: -0.7
- 6.65: -0.3
- 7.65: -0.2
- 9.65: -0.1

### N#CCBr and hydrogen fluoride (F), N···H

- 1.44: -2.1
- 1.64: -7.0
- 1.84: -8.0
- 2.04: -7.5
- 2.24: -6.5
- 2.54: -4.9
- 2.84: -3.7
- 3.34: -2.4
- 3.84: -1.6
- 4.84: -0.8
- 5.84: -0.5
- 7.84: -0.2

### O=C=CBr and formamide (NC=O), C···O

- 2.26: -3.0
- 2.46: -5.7
- 2.66: -6.3
- 2.86: -6.0
- 3.06: -5.3
- 3.36: -4.2
- 3.66: -3.2
- 4.16: -2.1
- 4.66: -1.4
- 5.66: -0.7
- 6.66: -0.4
- 8.66: -0.2